## Electron affinities of radicals, computed (isolated molecules, 298.15 K, machine-learned potential, ±0.5 kcal/mol)

radical: anion; electron affinity (kcal/mol)
C#Cc1cc(N[NH])ns1: C#Cc1cc(N[NH-])ns1; 20.6
C#Cc1c[nH]c([NH])c1: C#Cc1c[nH]c([NH-])c1; 29.9
C#Cc1cc([N]N)ns1: C#Cc1cc([N-]N)ns1; 34.9
C#CC1=C[N]C(N)=C1: C#Cc1c[n-]c(N)c1; 44.2
C#Cc1cnsc1[N]C: C#Cc1cnsc1[N-]C; 55.5
[C]#Cc1c[nH]c(N)c1: [C-]#Cc1c[nH]c(N)c1; 58.7
[C]#Cc1cnsc1NC: [C-]#Cc1cnsc1NC; 68.2
[C]#Cc1cn[nH]c1: [C-]#Cc1cn[nH]c1; 68.8
[C]#Cc1cc(C)co1: [C-]#Cc1cc(C)co1; 69.5
[C]#Cc1cc(OC)co1: [C-]#Cc1cc(OC)co1; 70.3
C#CC1=C[N]N=C1: C#Cc1cn[n-]c1; 73.7
[C]#Cc1ccsn1: [C-]#Cc1ccsn1; 79.4
[C]#Cc1cc(NN)ns1: [C-]#Cc1cc(NN)ns1; 84.5
[C]#Cc1ccnnc1: [C-]#Cc1ccnnc1; 89.7
[C]#Cc1cncnn1: [C-]#Cc1cncnn1; 90.2
[C]#Cc1ccnnn1: [C-]#Cc1ccnnn1; 92.5